**Reaction energies (calculated, gas phase, 298.15 K, machine-learned potential, ±0.6 kcal/mol)**

reaction: heat of reaction (kcal/mol); Gibbs energy of reaction (kcal/mol)
N (ammonia) + O=C(O)n1ccnc1 ⇌ NC(=O)n1ccnc1 + O (water): -1.1; -1.3
NC(=O)n1cncc1[N+](=O)[O-] + O (water) ⇌ NC(=O)n1ccnc1 + O[N+](=O)[O-] (nitric acid): 23.3; 21.5
NC(=O)n1ccnc1[N+](=O)[O-] + O (water) ⇌ NC(=O)n1ccnc1 + O[N+](=O)[O-] (nitric acid): 20.9; 19.2
N (ammonia) + O=C(O)n1ccnn1 ⇌ NC(=O)n1ccnn1 + O (water): -6.1; -6.6
NC(=O)n1cc(Cl)nn1 + Cl (hydrogen chloride) ⇌ NC(=O)n1ccnn1 + ClCl (chlorine): 25.3; 24.8
NC(=O)n1cc([N+](=O)[O-])nn1 + O (water) ⇌ NC(=O)n1ccnn1 + O[N+](=O)[O-] (nitric acid): 22.4; 21.2
NC(=O)n1nncc1[N+](=O)[O-] + O (water) ⇌ NC(=O)n1ccnn1 + O[N+](=O)[O-] (nitric acid): 13.4; 12.0
NC(=O)n1c(N)nnc1[N+](=O)[O-] + O (water) ⇌ NC(=O)n1cnnc1N + O[N+](=O)[O-] (nitric acid): 20.1; 18.4
N (ammonia) + Nc1nncn1C(=O)O ⇌ NC(=O)n1cnnc1N + O (water): -1.8; -2.0
NC(=O)n1c(N)nnc1Cl + Cl (hydrogen chloride) ⇌ NC(=O)n1cnnc1N + ClCl (chlorine): 25.2; 24.8
N (ammonia) + O=C(O)n1nccn1 ⇌ NC(=O)n1nccn1 + O (water): -5.4; -6.1
NC(=O)n1ncc([N+](=O)[O-])n1 + O (water) ⇌ NC(=O)n1nccn1 + O[N+](=O)[O-] (nitric acid): 22.2; 20.8
NC(=O)n1ncc(Cl)n1 + Cl (hydrogen chloride) ⇌ NC(=O)n1nccn1 + ClCl (chlorine): 25.8; 25.3